# Conformers (calculated, isolated molecules, atoms numbered as in the SMILES, hydrogens last, ±0.4 kJ/mol)

## CN(C)[C@H]1NCCCS1

conformer: shape | ΔE (kJ/mol)
- 1: C1-N2-C4-N5 -66°; N2 on C4 equatorial | 0.00
- 2: C1-N2-C4-N5 -178°; N2 on C4 equatorial | 1.65
- 3: C1-N2-C4-N5 171°; N2 on C4 equatorial | 3.61
- 4: C1-N2-C4-N5 -64° | 7.18

## C=C[C@H](Br)CC[SiH3]

- 1: C1-C2-C3-Br4 -117°; C2-C3-C5-C6 -66°; C3-C5-C6-Si7 -179° | 0.00
- 2: C1-C2-C3-Br4 -116°; C2-C3-C5-C6 -175°; C3-C5-C6-Si7 179° | 0.44
- 3: C1-C2-C3-Br4 -115°; C2-C3-C5-C6 180°; C3-C5-C6-Si7 60° | 2.27
- 4: C1-C2-C3-Br4 -115°; C2-C3-C5-C6 -62°; C3-C5-C6-Si7 -66° | 2.44
- 5: C1-C2-C3-Br4 -120°; C2-C3-C5-C6 56°; C3-C5-C6-Si7 176° | 2.94

## CC(=O)NC=C=CCB(O)O

- 1: C1-C2-N4-C5 -180°; C2-N4-C5-C6 -9°; C6-C7-C8-B9 -95°; C7-C8-B9-O10 -148°; C8-B9-O10-H20 -177°; hydrogen bond O11-H···O3 1.85 Å | 0.00
- 2: C1-C2-N4-C5 -180°; C2-N4-C5-C6 -9°; C6-C7-C8-B9 -97°; C7-C8-B9-O10 -149°; C8-B9-O10-H20 3°; hydrogen bond O11-H···O3 1.87 Å | 12.21
- 3: C1-C2-N4-C5 -179°; C2-N4-C5-C6 180°; C6-C7-C8-B9 97°; C7-C8-B9-O10 -25°; C8-B9-O10-H20 2° | 13.24

## C#Cc1cnc([N+](=O)[O-])c(Oc2ccsc2)n1

- 1: N5-C6-N7-O8 91°; C6-C10-O11-C12 178°; C10-O11-C12-C13 -178° | 0.00
- 2: N5-C6-N7-O8 -111°; C6-C10-O11-C12 -177°; C10-O11-C12-C13 71° | 1.10
- 3: N5-C6-N7-O8 98°; C6-C10-O11-C12 -176°; C10-O11-C12-C13 67° | 1.23

## COC[C@H](C)OC(=O)CC(F)F

- 1: C1-O2-C3-C4 -179°; O2-C3-C4-C5 -172°; C3-C4-O6-C7 -152°; C4-O6-C7-O8 -2°; O6-C7-C9-C10 154° | 0.00
- 2: C1-O2-C3-C4 177°; O2-C3-C4-C5 53°; C3-C4-O6-C7 -80°; C4-O6-C7-O8 0°; O6-C7-C9-C10 -154° | 0.85
- 3: C1-O2-C3-C4 -179°; O2-C3-C4-C5 -63°; C3-C4-O6-C7 -155°; C4-O6-C7-O8 2°; O6-C7-C9-C10 -148° | 1.13
- 4: C1-O2-C3-C4 174°; O2-C3-C4-C5 54°; C3-C4-O6-C7 -79°; C4-O6-C7-O8 -6°; O6-C7-C9-C10 -57° | 1.17
- 5: C1-O2-C3-C4 -179°; O2-C3-C4-C5 -172°; C3-C4-O6-C7 -154°; C4-O6-C7-O8 -1°; O6-C7-C9-C10 -156° | 1.61

## COc1ccc(-c2cccnc2S)cc1

- 1: C1-O2-C3-C4 -2°; C5-C6-C7-C8 -125°; N11-C12-S13-H24 -3° | 0.00
- 2: C1-O2-C3-C4 -179°; C5-C6-C7-C8 -124°; N11-C12-S13-H24 -3° | 0.35
- 3: C1-O2-C3-C4 -179°; C5-C6-C7-C8 -118°; N11-C12-S13-H24 -175° | 4.39